## Geometry and vibrations of CNC[Si](C)(C)c1n[nH]c(/C=N/O)n1, C7H15N5OSi (calculated, isolated molecules, Å, at the energy minimum)

29
CNC[Si](C)(C)c1n[nH]c(/C=N/O)n1
H 1.847 -1.997 2.116
H -1.679 -1.586 2.268
H -1.728 -2.161 -1.174
H 2.048 -3.023 0.697
C -0.950 -2.739 -0.677
N -2.133 0.021 1.020
H -1.430 -3.559 -0.140
N 2.170 3.402 -2.547
C -3.021 0.700 1.947
N 0.376 0.985 -0.607
N 2.243 0.710 -1.696
H -0.564 -0.245 2.458
O 1.970 4.739 -2.864
C -1.148 -0.807 1.709
H -3.687 1.365 1.400
H 0.879 -3.465 1.946
C 1.226 2.964 -1.807
C 1.272 1.579 -1.374
N 2.002 -0.491 -1.135
H -3.633 -0.037 2.467
H 3.057 0.872 -2.262
C 1.316 -2.627 1.402
H 0.395 3.582 -1.487
H -2.486 1.287 2.707
H -0.293 -3.167 -1.434
H 2.729 4.946 -3.415
Si 0.004 -1.660 0.501
H -1.640 0.707 0.461
C 0.860 -0.298 -0.478

Frequencies (harmonic, cm-1): 11, 51, 56, 83, 103, 111, 121, 146, 152, 165, 165, 186, 194, 228, 258, 279, 311, 349, 394, 396, 427, 443, 514, 606, 659, 700, 705, 719, 738, 752, 785, 826, 836, 842, 872, 887, 951, 989, 994, 1013, 1080, 1128, 1138, 1143, 1175, 1246, 1263, 1263, 1286, 1292, 1301, 1339, 1392, 1442, 1452, 1459, 1460, 1466, 1471, 1472, 1475, 1497, 1514, 1542, 1584, 1687, 2917, 2961, 3017, 3031, 3031, 3066, 3113, 3114, 3115, 3121, 3127, 3170, 3509, 3665, 3837
Zero-point energy: 6.347 eV
Entropy at 298.15 K (vibrations below 60 cm^-1 counted as 60): 555.3 J/(mol K)
Rotational constants (GHz): 0.915, 0.313, 0.253